**Reaction enthalpies from bond strengths (computed, isolated molecules, 298.15 K, bond dissociation enthalpies in kcal/mol, ±0.5 kcal/mol)**

COc1ccsc1 + chlorine (ClCl) → ClCOc1ccsc1 + hydrogen chloride (Cl): ΔH -30.0 kcal/mol
  broken: C-H in COc1ccsc1 98.1, Cl-Cl in chlorine (ClCl) 57.8
  formed: C-Cl in ClCOc1ccsc1 82.9, H-Cl in hydrogen chloride (Cl) 103.0